Computed bond dissociation enthalpies (isolated molecules, 298.15 K, machine-learned potential, ±3 kJ/mol)

**CC(=O)CNS(=O)(=O)c1cccc(C(F)(F)F)c1**

bond: radicals formed | bond dissociation enthalpy (kJ/mol)
- C-C: methyl radical, [CH3] + O=[C]CNS(=O)(=O)c1cccc(C(F)(F)F)c1 | 367.6
- C-C: acetyl radical, C[C]=O + [CH2]NS(=O)(=O)c1cccc(C(F)(F)F)c1 | 338.4
- C-N: [CH2]C(C)=O + [NH]S(=O)(=O)c1cccc(C(F)(F)F)c1 | 360.3
- N-S: CC(=O)C[NH] + O=[S](=O)c1cccc(C(F)(F)F)c1 | 320.1
- C-S: CC(=O)CN[S](=O)=O + FC(F)(F)c1c[c]ccc1 | 358.8
- C-C: CC(=O)CNS(=O)(=O)c1c[c]ccc1 + F[C](F)F | 461.6
- C-F: CC(=O)CNS(=O)(=O)c1cccc([C](F)F)c1 + fluorine atom, [F] | 498.9
- C-H: [CH2]C(=O)CNS(=O)(=O)c1cccc(C(F)(F)F)c1 + hydrogen atom, [H] | 405.2
- C-H: CC(=O)[CH]NS(=O)(=O)c1cccc(C(F)(F)F)c1 + hydrogen atom, [H] | 351.6
- N-H: CC(=O)C[N]S(=O)(=O)c1cccc(C(F)(F)F)c1 + hydrogen atom, [H] | 443.5
- C-H: CC(=O)CNS(=O)(=O)c1[c]ccc(C(F)(F)F)c1 + hydrogen atom, [H] | 481.9
- C-H: CC(=O)CNS(=O)(=O)c1c[c]cc(C(F)(F)F)c1 + hydrogen atom, [H] | 476.5
- C-H: CC(=O)CNS(=O)(=O)c1cc[c]c(C(F)(F)F)c1 + hydrogen atom, [H] | 479.8
- C-H: CC(=O)CNS(=O)(=O)c1[c]c(C(F)(F)F)ccc1 + hydrogen atom, [H] | 482.5

**CC(=O)CNS(=O)(=O)c1cccc(C2CC2)c1**

- C-C: methyl radical, [CH3] + O=[C]CNS(=O)(=O)c1cccc(C2CC2)c1 | 365.6
- C-C: acetyl radical, C[C]=O + [CH2]NS(=O)(=O)c1cccc(C2CC2)c1 | 333.7
- C-N: [CH2]C(C)=O + [NH]S(=O)(=O)c1cccc(C2CC2)c1 | 353.9
- N-S: CC(=O)C[NH] + O=[S](=O)c1cccc(C2CC2)c1 | 312.2
- C-S: CC(=O)CN[S](=O)=O + [c]1cccc(C2CC2)c1 | 358.9
- C-C: CC(=O)CNS(=O)(=O)c1c[c]ccc1 + [CH]1CC1 | 473.4
- C-H: [CH2]C(=O)CNS(=O)(=O)c1cccc(C2CC2)c1 + hydrogen atom, [H] | 404.7
- C-H: CC(=O)[CH]NS(=O)(=O)c1cccc(C2CC2)c1 + hydrogen atom, [H] | 344.2
- N-H: CC(=O)C[N]S(=O)(=O)c1cccc(C2CC2)c1 + hydrogen atom, [H] | 435.5
- C-H: CC(=O)CNS(=O)(=O)c1[c]ccc(C2CC2)c1 + hydrogen atom, [H] | 479.8
- C-H: CC(=O)CNS(=O)(=O)c1c[c]cc(C2CC2)c1 + hydrogen atom, [H] | 472.1
- C-H: CC(=O)CNS(=O)(=O)c1cc[c]c(C2CC2)c1 + hydrogen atom, [H] | 469.0
- C-H: CC(=O)CNS(=O)(=O)c1cccc([C]2CC2)c1 + hydrogen atom, [H] | 407.1
- C-H: CC(=O)CNS(=O)(=O)c1cccc(C2[CH]C2)c1 + hydrogen atom, [H] | 457.2
- C-H: CC(=O)CNS(=O)(=O)c1[c]c(C2CC2)ccc1 + hydrogen atom, [H] | 474.4